# Bond dissociation enthalpy by substituent, computed (gas phase, 298.15 K, ±0.5 kcal/mol)

substituent      molecule                    product                              bond dissociation enthalpy (kcal/mol)
amino            NCCCc1ccc(N)cc1             NCC[CH]c1ccc(N)cc1 + [H]             86.7
methylsulfinyl   CS(=O)CCCc1ccc(N)cc1        CS(=O)CC[CH]c1ccc(N)cc1 + [H]        87.5
H                CCCc1ccc(N)cc1              CC[CH]c1ccc(N)cc1 + [H]              87.2
trifluoromethyl  Nc1ccc(CCCC(F)(F)F)cc1      Nc1ccc([CH]CCC(F)(F)F)cc1 + [H]      88.8
formyl           Nc1ccc(CCCC=O)cc1           Nc1ccc([CH]CCC=O)cc1 + [H]           87.7
carbamoyl        NC(=O)CCCc1ccc(N)cc1        NC(=O)CC[CH]c1ccc(N)cc1 + [H]        87.6
nitro            Nc1ccc(CCC[N+](=O)[O-])cc1  Nc1ccc([CH]CC[N+](=O)[O-])cc1 + [H]  88.6
methoxymethyl    COCCCCc1ccc(N)cc1           COCCC[CH]c1ccc(N)cc1 + [H]           85.7